**Geometry of N#C[C@@H]1C=CC2=CC=C[C@@H]21, C9H7N, calculated (gas phase, Å, at the energy minimum)**

Rotational constants (GHz): 2.104, 1.468, 1.073

17
N#C[C@@H]1C=CC2=CC=C[C@@H]21 C9H7N
C -1.549 -0.782 -0.930
C 0.498 -1.704 -0.354
C 1.122 0.743 0.675
C -0.771 -2.007 -0.706
H -1.583 2.355 -0.651
H -2.613 -0.751 -1.109
C -0.791 1.672 -0.386
H 2.188 0.962 0.641
C 0.822 0.201 2.004
C 0.668 -0.220 -0.455
H 1.308 -0.004 -1.318
C 0.259 1.972 0.399
N 0.578 -0.223 3.052
H -1.172 -3.005 -0.798
H 0.464 2.930 0.852
H 1.293 -2.408 -0.166
C -0.722 0.269 -0.749